Calculated reaction thermochemistry (gas phase, 298.15 K, from a machine-learned potential, ±4 kJ/mol):

reaction	type	heat of reaction (kJ/mol)	ΔG (kJ/mol)	log10 K
NC(=O)CC(=O)c1cccc(C(=O)O)c1 + NO -> NC(=O)CC(=NO)c1cccc(C(=O)O)c1 + O	oxime formation	-51	-42	7.3
NC(=O)CC(=O)c1cccc(C(=O)O)c1 + C#N -> N#CC(O)(CC(N)=O)c1cccc(C(=O)O)c1	addition of hydrogen cyanide to the carbonyl group	-43	5	-0.9